Calculated forces (±0.014 nN), one bond to hydrogen stretched or pressed. Atoms in the order of the SMILES, hydrogens last

molecule,bond,relaxed length (pm),length (pm),"force on H, away from its neighbour (nN)",energy above the relaxed shape (zJ)
CS(=O)(=O)c1ncccc1C(F)F,C1–H15,108.5,119.3,-4.410,26
C=C[C@H](C#CC)OC/C=C/C(=O)O,O13–H25,96.5,88.8,8.160,29
O=C(CS)OC(=O)COC(F)(F)F,C3–H14,108.7,95.5,10.463,60
C[Si](C)(C)/C=N\C(=O)CF,C3–H14,109.1,141.9,-7.137,158
Fc1ccc([C@H]2CC[C@H](c3ccncc3)C2)cc1,C6–H21,109.3,142.1,-6.735,150
C=C[C@H](N/C=C/[SiH3])c1ccccc1,Si7–H21,147.9,177.4,-4.514,83